**Geometry of ClC/C=C(/c1ccc(Cl)cc1)C1CC1, C12H12Cl2 (calculated, isolated molecules, Å, at the energy minimum)**

26
ClC/C=C(/c1ccc(Cl)cc1)C1CC1 C12H12Cl2
H 0.90 -2.07 -3.27
H -3.14 -0.46 -2.05
C 1.75 0.86 0.70
C -2.38 0.44 -0.16
Cl 2.45 1.44 4.58
H -1.78 -1.67 -0.37
Cl 0.58 0.04 -4.22
C -2.31 0.07 -1.61
C 0.81 -0.70 -1.63
H 3.19 1.93 1.89
C 0.02 -0.44 -0.58
C 0.62 0.05 0.69
H 0.17 -0.17 4.06
C 0.61 0.11 3.12
H -0.85 -0.92 1.94
H 1.88 -0.55 -1.55
H -1.80 0.76 -2.27
H -0.72 -1.44 -2.94
C 2.32 1.29 1.89
C 1.75 0.90 3.09
H -1.92 1.37 0.15
C -1.46 -0.66 -0.61
H -3.26 0.16 0.40
H 2.18 1.18 -0.24
C 0.05 -0.31 1.92
C 0.33 -1.21 -2.94

Rotational constants (GHz): 1.142, 0.230, 0.202